**Geometry, computed (isolated molecules, Å, at the energy minimum)**

**O=CCOc1n[nH]c(F)n1, C4H4FN3O2**

Rotational constants (GHz): 4.180, 0.702, 0.632

14
O=CCOc1n[nH]c(F)n1
O -1.8164 -2.4565 1.3120
H -1.6907 -0.4441 1.4461
C 0.5757 2.0595 -1.3519
C 0.5704 0.5587 0.0398
H 0.6436 -1.9769 0.3940
N 1.0094 1.8336 -0.1474
N -0.0918 0.0062 -0.9570
F 0.7368 3.1664 -2.0248
H -0.5087 0.9240 -2.7765
C -1.1978 -1.4252 1.3323
N -0.0786 1.0242 -1.8763
H 0.7228 -1.8178 2.1646
O 0.8119 -0.0598 1.1934
C 0.3135 -1.3923 1.2517

**O=CCSC1(NNC(=O)OC2CCCCCCC2)CCCC1, C16H28N2O3S**

Rotational constants (GHz): 0.450, 0.110, 0.100

50
O=CCSC1(NNC(=O)OC2CCCCCCC2)CCCC1
C -0.5892 -4.2815 3.1022
C 0.8814 -4.0612 3.3232
C 1.9245 -1.7283 2.1320
H -1.2064 2.5463 0.0853
H -0.3193 2.8597 -2.0943
C 4.1178 -1.6018 1.0905
O -1.2888 0.4864 0.0383
H 2.2187 -1.5051 -0.0320
H 4.8005 -0.8413 0.7171
H -3.1267 0.9678 -1.6717
H -1.4238 0.9622 -5.0214
H 2.9092 -0.4624 3.5298
H -1.1419 -3.3891 2.7591
N 0.6538 -1.1049 2.4946
H -3.4905 1.5348 -3.7585
C -2.8325 3.4689 -3.0310
H 2.5615 -0.0803 0.9472
H -1.4110 0.1104 -2.6819
H -3.0551 2.6632 -5.0108
N -0.1629 -0.8752 1.3741
H 5.0934 -1.2416 3.0345
C -1.4393 1.7654 -0.6386
H -3.2069 3.9406 -0.9614
H -0.9766 -1.4607 1.3016
H 1.3508 -4.9820 3.6589
H -0.6770 2.4527 -4.4964
H 4.5531 -2.8924 2.7907
C -1.3744 1.6670 -4.1881
C -2.7574 2.3010 -4.0256
H -1.8477 3.9281 -2.9406
C -0.7655 0.9361 -2.9909
H -3.4754 1.6405 -0.1011
C 2.9462 -1.5195 3.2480
C -0.4347 1.8218 -1.7816
H 0.1578 0.4706 -3.3384
C -0.2733 0.4019 0.9069
H 1.0129 -3.2753 4.0667
O -1.1448 -5.3395 3.2625
C 4.2991 -1.8505 2.6080
S 1.6430 -3.5015 1.7780
O 0.4560 1.3116 1.2406
H 4.3170 -2.5159 0.5345
H 0.8487 -0.1897 2.8929
C -3.3897 3.1109 -1.6488
H -3.4778 4.2470 -3.4415
C 2.6563 -1.1668 0.9062
C -2.9054 1.8107 -1.0158
H 2.7387 -2.1036 4.1429
H -4.4749 3.0270 -1.7386
H 0.5284 1.5374 -1.3573

**O=CCSc1cccc(/C=N/c2nnsc2COC(F)(F)F)c1, C13H10F3N3O2S2**

Rotational constants (GHz): 0.406, 0.079, 0.069

33
O=CCSc1cccc(/C=N/c2nnsc2COC(F)(F)F)c1
O 0.9824 4.8201 -1.8788
C -1.5339 -1.8081 3.1188
N 0.3146 0.5153 -3.2100
C -0.9463 -2.1676 0.8112
H -1.4138 0.2100 3.8178
C -1.2802 -0.4490 2.9718
C -1.1460 -5.2029 0.8642
F 0.8732 5.8043 0.1144
H -0.6455 1.1127 1.6277
C -0.8515 0.0605 1.7554
H 0.8753 -5.5314 1.6982
H -1.8577 -2.1994 4.0743
O 0.9675 -4.6343 -0.1041
H 2.4723 3.5829 -1.1467
F 2.6636 6.0181 -1.0464
H 0.8651 3.3331 -0.4225
C 1.4006 3.5517 -1.3441
C 1.0709 2.5121 -2.3512
C -0.6800 -0.8034 0.6730
F 0.8428 6.9631 -1.7037
N 0.0905 0.9067 -0.8175
H -1.5914 -4.8230 -0.0524
C 1.3356 5.8803 -1.1374
N 0.7271 1.0627 -4.2923
H -1.4482 -6.2418 1.0058
C -0.2197 -0.3224 -0.6293
C -1.3722 -2.6754 2.0358
H -0.1501 -1.0568 -1.4326
H -0.7940 -2.8121 -0.0426
S 1.3777 2.5952 -4.0097
S -1.7742 -4.3681 2.3330
C 0.3578 -5.1259 0.8125
C 0.4880 1.2926 -2.0928

**O=CCSc1cccc(/C=N\c2nnsc2COC(F)(F)F)c1, C13H10F3N3O2S2**

Rotational constants (GHz): 0.306, 0.178, 0.172

33
O=CCSc1cccc(/C=N\c2nnsc2COC(F)(F)F)c1
C -1.6083 -0.4900 -3.4199
F 3.4021 2.2526 1.1263
F 4.0898 0.2415 1.4793
H -0.4834 3.7315 -0.6884
H -1.1917 -2.3073 -4.4664
C -1.0458 -1.7481 -3.5535
H 2.3979 -1.0013 2.6975
S -0.9357 0.4555 3.3442
H -2.8864 3.0508 -0.3468
S -2.1949 1.8271 -2.2032
O 2.3740 1.0846 2.6153
C -2.1296 2.2719 -0.4553
C -0.7840 2.8477 -0.1007
C 3.0084 1.0338 1.4369
N -1.4411 -1.1622 1.5533
N 0.7364 -2.0560 0.9894
F 2.2430 0.5655 0.4463
C -0.6704 -0.2931 -1.2017
C -1.4166 0.2440 -2.2427
H 1.3038 -3.0345 -0.6503
H -2.3846 1.4262 0.1820
O -0.0587 2.3818 0.7439
H -2.2033 -0.0706 -4.2204
C 1.8182 -0.1613 3.0773
C 0.3957 -0.3308 2.6697
N -2.0312 -0.3509 2.3629
C -0.0785 -1.1711 1.6863
H 1.9151 -0.1192 4.1577
C 0.6587 -2.2434 -0.2724
H -0.4851 0.2779 -0.3066
C -0.1368 -1.5816 -1.3225
H 0.1301 -3.2778 -2.6081
C -0.3070 -2.2932 -2.5094

**O=CCc1cc(NC(=O)Nc2ccccc2)c[nH]1, C13H13N3O2**

Rotational constants (GHz): 0.852, 0.184, 0.161

31
O=CCc1cc(NC(=O)Nc2ccccc2)c[nH]1
H -1.3155 -2.2247 3.7525
N 1.1922 -0.1499 2.9589
C -0.9302 -1.2051 3.8036
H -1.7949 -0.5615 3.5943
H -0.3973 -2.2972 1.0893
H 2.8920 0.4316 1.7971
C 0.1447 -1.0162 2.7861
C 0.2719 -1.5836 1.5400
H -1.2123 1.9528 -0.9102
O 1.8048 -1.3764 -2.5820
C 1.4510 -1.0412 0.9522
C -0.5752 -0.9118 5.2352
C -1.1096 1.7362 -1.9665
C -0.0720 0.4735 -3.7422
O 0.3951 -0.2900 5.6011
C -0.8398 1.1836 -4.6600
N 1.9802 -1.3333 -0.3228
C 1.4429 -0.9039 -1.5207
C -1.7371 2.1622 -4.2517
C -1.8668 2.4350 -2.8938
C 1.9968 -0.1605 1.8578
H -0.7281 0.9612 -5.7121
H 0.3208 0.3829 -0.4322
H 2.5647 -2.1432 -0.4363
H -1.3063 -1.2787 5.9747
H 1.3819 0.2984 3.8387
N 0.5136 0.0938 -1.3765
H 0.6229 -0.2834 -4.0629
H -2.5577 3.1932 -2.5529
C -0.2078 0.7513 -2.3811
H -2.3250 2.7048 -4.9774

**O=CCc1ccccn1, C7H7NO**

Rotational constants (GHz): 4.219, 0.997, 0.888

16
O=CCc1ccccn1
O -0.6647 2.8384 -2.1452
H -2.0239 0.9467 -1.1417
N 0.7304 -0.8418 -0.6230
H 1.6835 -1.7780 2.4654
C 1.0923 -1.2823 1.7101
C -0.0016 -0.4971 2.0465
H 0.8318 1.4918 -2.1722
H -1.1492 -0.1463 -2.2419
H -1.5748 0.7390 1.2466
C -0.3256 -0.0898 -0.2912
H -0.2881 -0.3606 3.0795
C -0.2244 1.7310 -1.9621
C -1.0433 0.5769 -1.4311
C 1.4162 -1.4190 0.3666
H 2.2623 -2.0222 0.0647
C -0.7209 0.1133 1.0292